Reaction enthalpies from bond strengths, calculated (gas phase, 298.15 K, bond dissociation enthalpies in kcal/mol, from a machine-learned potential, ±0.5 kcal/mol)

C=CC1CN([N+](=O)[O-])CCO1 + methane (C) → propene (C=CC) + O=[N+]([O-])N1CCOCC1
Broken: C-C in C=CC1CN([N+](=O)[O-])CCO1 99.3, C-H in methane (C) 104.7
Formed: C-C in propene (C=CC) 101.1, C-H in O=[N+]([O-])N1CCOCC1 97.5
ΔH = 204.0 - 198.6 = 5.4 kcal/mol

[O-][N+]#COC(F)(F)F + methane (C) → CC(F)(F)F + [O-][N+]#CO
Broken: C-O in [O-][N+]#COC(F)(F)F 44.7, C-H in methane (C) 104.7
Formed: C-C in CC(F)(F)F 102.9, O-H in [O-][N+]#CO 56.7
ΔH = 149.4 - 159.6 = -10.2 kcal/mol

BrCC=CCc1ccccc1 + hydrogen peroxide (OO) → water (O) + OC(Br)C=CCc1ccccc1
Broken: H-C in BrCC=CCc1ccccc1 85.7, O-O in hydrogen peroxide (OO) 50.1
Formed: H-O in water (O) 118.6, C-O in OC(Br)C=CCc1ccccc1 82.6
ΔH = 135.8 - 201.2 = -65.4 kcal/mol

C=COCC=CCCl + water (O) → OCCl + C=CCOC=C
Broken: C-C in C=COCC=CCCl 99.8, O-H in water (O) 118.6
Formed: C-O in OCCl 94.6, C-H in C=CCOC=C 111.5
ΔH = 218.4 - 206.1 = 12.3 kcal/mol